Computed isomers (gas phase, 298.15 K, from a machine-learned potential, ±0.9 kJ/mol):

C9H8ClN:

isomer: enthalpy above the lowest of these (kJ/mol)
N=C/C=C\c1ccc(Cl)cc1: 16.9
N=C/C=C/c1ccc(Cl)cc1: 0.0

C12H22:

C=C[C@@H]1CC[C@H](C(C)(C)C)CC1: 7.3
C=C[C@@H]1CC[C@@H](C(C)(C)C)CC1: 0.0

C8H13BrS2:

Br[C@H]1SCC[C@H]2CCSC[C@H]21: 34.6
Br[C@H]1SCC[C@H]2CCSC[C@@H]21: 22.0
Br[C@H]1SCC[C@@H]2CCSC[C@@H]21: 6.5
Br[C@H]1SCC[C@@H]2CCSC[C@H]21: 0.0